**Reaction enthalpies from bond strengths (calculated, gas phase, 298.15 K, bond dissociation enthalpies in kcal/mol, ±0.6 kcal/mol)**

CC(=O)NC1CCC(N(C)C)CC1 + chlorine (ClCl) -> CN(C)C1CCC(NC(=O)CCl)CC1 + hydrogen chloride (Cl)
Broken: C-H in CC(=O)NC1CCC(N(C)C)CC1 98.6, Cl-Cl in chlorine (ClCl) 57.8
Formed: C-Cl in CN(C)C1CCC(NC(=O)CCl)CC1 80.8, H-Cl in hydrogen chloride (Cl) 103.0
ΔH = 156.4 - 183.8 = -27.4 kcal/mol